# Calculated electron affinities of radicals (isolated molecules, 298.15 K, from a machine-learned potential, ±0.02 eV)

radical	anion	electron affinity (eV)
CCc1cccc(NC(=O)[CH]S)c1	CCc1cccc(NC(=O)[CH-]S)c1	1.950
CCc1cccc(NC(=O)C[S])c1	CCc1cccc(NC(=O)C[S-])c1	2.863
CCc1cccc([N]C(=O)CS)c1	CCc1cccc([N-]C(=O)CS)c1	3.039